Enthalpies of homolysis of O=C1CC(=O)N(Br)C(=O)N1 (calculated, isolated molecules, 298.15 K, from a machine-learned potential, ±2 kJ/mol):

bond,radicals formed,enthalpy of homolysis (kJ/mol)
Br-N,O=C1CC(=O)NC(=O)[N]1 + bromine atom ([Br]),254
C-H,O=C1[CH]C(=O)N(Br)C(=O)N1 + hydrogen atom ([H]),384
N-H,O=C1CC(=O)N(Br)C(=O)[N]1 + hydrogen atom ([H]),498